**Computed isomers (isolated molecules, 298.15 K)**

C13H18N2O2 (±1.1 kJ/mol)

isomer,ΔH relative to the lowest isomer listed (kJ/mol)
COCN(C)c1ccc(/C=C/[C@H]2O[C@H]2N)cc1,0
COCN(C)c1ccc(/C=C/[C@H]2O[C@@H]2N)cc1,0
COCN(C)c1ccc(/C=C\[C@H]2O[C@@H]2N)cc1,6
COCN(C)c1ccc(/C=C\[C@H]2O[C@H]2N)cc1,9

C12H13NOS2 (±3 kJ/mol)

isomer,ΔH relative to the lowest isomer listed (kJ/mol)
Nc1ccc(CSSCc2ccco2)cc1,0
c1cc(CS[C@H]2CCCc3scnc32)co1,23

C10H14O2 (±2 kJ/mol)

isomer,ΔH relative to the lowest isomer listed (kJ/mol)
CC[C@H](O)[C@@H](O)c1ccccc1,0
CO[C@H](O)CCc1ccccc1,25
C#C[C@H](CC1CCC1)OC(C)=O,219